# Effects of one substituent (computed, isolated molecules, 298.15 K, ±1.9 kJ/mol)

## Deprotonation enthalpy

substituent	molecule	product	deprotonation enthalpy (kJ/mol)
carboxy	O=C(O)COC(=O)CF	O=C(O)COC(=O)[CH-]F	1446
nitro	O=C(CF)OC[N+](=O)[O-]	O=C([CH-]F)OC[N+](=O)[O-]	1477
formyl	O=CCOC(=O)CF	O=CCOC(=O)[CH-]F	1504
hydroxy	O=C(CF)OCO	O=C([CH-]F)OCO	1507
mercapto	O=C(CF)OCS	O=C([CH-]F)OCS	1514
tert-butyl	CC(C)(C)COC(=O)CF	CC(C)(C)COC(=O)[CH-]F	1539
ethyl	CCCOC(=O)CF	CCCOC(=O)[CH-]F	1546
H	COC(=O)CF	COC(=O)[CH-]F	1550

substituent	molecule	product	deprotonation enthalpy (kJ/mol)
formyl	COC(=O)CC(N)C=O	COC(=O)[CH-]C(N)C=O	1498
hydroxy	COC(=O)CC(N)O	COC(=O)[CH-]C(N)O	1513
fluoromethyl	COC(=O)CC(N)CF	COC(=O)[CH-]C(N)CF	1516
aminomethyl	COC(=O)CC(N)CN	COC(=O)[CH-]C(N)CN	1528
isopropenyl	C=C(C)C(N)CC(=O)OC	C=C(C)C(N)[CH-]C(=O)OC	1530
allyl	C=CCC(N)CC(=O)OC	C=CCC(N)[CH-]C(=O)OC	1534
methoxymethyl	COCC(N)CC(=O)OC	COCC(N)[CH-]C(=O)OC	1535
H	COC(=O)CCN	COC(=O)[CH-]CN	1542

## Proton affinity

substituent	molecule	product	proton affinity (kJ/mol)
fluoro	O=S(=O)(CCl)NCF	O=S(=[OH+])(CCl)NCF	757
methyl	CCNS(=O)(=O)CCl	CCNS(=O)(=[OH+])CCl	792
isopropyl	CC(C)CNS(=O)(=O)CCl	CC(C)CNS(=O)(=[OH+])CCl	797
methoxy	COCNS(=O)(=O)CCl	COCNS(=O)(=[OH+])CCl	800
cyclopropyl	O=S(=O)(CCl)NCC1CC1	O=S(=[OH+])(CCl)NCC1CC1	803
methoxycarbonyl	COC(=O)CNS(=O)(=O)CCl	COC(=O)CNS(=O)(=[OH+])CCl	822
acetyl	CC(=O)CNS(=O)(=O)CCl	CC(=O)CNS(=O)(=[OH+])CCl	827
benzyl	O=S(=O)(CCl)NCCc1ccccc1	O=S(=[OH+])(CCl)NCCc1ccccc1	832